Computed tautomeric equilibria (isolated molecules, 298.15 K, ±0.3 kcal/mol)

{"tautomer_a": "O=C(O)C(O)CCl", "tautomer_b": "O=C(CCl)C(O)O", "delta_h_a_to_b_kcal_per_mol": 16.8, "delta_g_a_to_b_kcal_per_mol": 16.2}
{"tautomer_a": "OC(=CCl)C(O)O", "tautomer_b": "O=C(CCl)C(O)O", "delta_h_a_to_b_kcal_per_mol": -7.2, "delta_g_a_to_b_kcal_per_mol": -7.6}
{"tautomer_a": "OC(O)=C(O)CCl", "tautomer_b": "O=C(CCl)C(O)O", "delta_h_a_to_b_kcal_per_mol": -5.6, "delta_g_a_to_b_kcal_per_mol": -5.5}
{"tautomer_a": "C=C(S)OCO", "tautomer_b": "CC(=S)OCO", "delta_h_a_to_b_kcal_per_mol": -16.6, "delta_g_a_to_b_kcal_per_mol": -16.4}
{"tautomer_a": "FCCC=S", "tautomer_b": "FCC=CS", "delta_h_a_to_b_kcal_per_mol": -0.8, "delta_g_a_to_b_kcal_per_mol": -0.8}
{"tautomer_a": "NCC(O)C(O)C=CO", "tautomer_b": "NCC(O)C(O)CC=O", "delta_h_a_to_b_kcal_per_mol": -6.5, "delta_g_a_to_b_kcal_per_mol": -7.0}
{"tautomer_a": "CC(N)C(O)=NCS", "tautomer_b": "CC(N)C(=O)NCS", "delta_h_a_to_b_kcal_per_mol": -14.0, "delta_g_a_to_b_kcal_per_mol": -14.3}
{"tautomer_a": "C=C(N)C(O)NCS", "tautomer_b": "CC(N)C(=O)NCS", "delta_h_a_to_b_kcal_per_mol": -26.7, "delta_g_a_to_b_kcal_per_mol": -27.0}
{"tautomer_a": "CC(=N)C(O)NCS", "tautomer_b": "CC(N)C(=O)NCS", "delta_h_a_to_b_kcal_per_mol": -20.9, "delta_g_a_to_b_kcal_per_mol": -20.8}
{"tautomer_a": "CC(N)=C(O)NCS", "tautomer_b": "CC(N)C(=O)NCS", "delta_h_a_to_b_kcal_per_mol": -24.4, "delta_g_a_to_b_kcal_per_mol": -24.2}
{"tautomer_a": "OC(O)=CBS", "tautomer_b": "O=C(O)CBS", "delta_h_a_to_b_kcal_per_mol": -16.2, "delta_g_a_to_b_kcal_per_mol": -16.7}
{"tautomer_a": "Oc1ccccc1Cl", "tautomer_b": "O=C1C=CC=CC1Cl", "delta_h_a_to_b_kcal_per_mol": 24.1, "delta_g_a_to_b_kcal_per_mol": 23.3}
{"tautomer_a": "O=C1CC=CC=C1Cl", "tautomer_b": "O=C1C=CC=CC1Cl", "delta_h_a_to_b_kcal_per_mol": 3.2, "delta_g_a_to_b_kcal_per_mol": 3.4}
{"tautomer_a": "N#CCC=CN", "tautomer_b": "N#CCCC=N", "delta_h_a_to_b_kcal_per_mol": -2.1, "delta_g_a_to_b_kcal_per_mol": -1.9}